Geometry (computed, isolated molecules, Å, at the energy minimum):

25
C11H10O4
H 0.340 -1.496 -0.700
H 1.072 3.179 0.692
H 3.015 0.333 -2.517
H -3.853 -1.863 4.545
O 0.483 -1.079 -3.876
C 0.508 -0.472 -0.389
C 0.033 1.355 1.102
C -1.096 -0.869 1.427
H 2.284 2.270 -1.261
C 0.914 2.153 0.392
C 2.114 -0.241 -2.310
C -0.182 0.025 0.718
C -1.792 -0.584 2.536
H -0.491 1.766 1.953
C 1.201 -0.187 -3.509
H -1.746 0.371 3.038
H 0.603 0.981 -4.837
C 1.403 0.322 -1.103
H 2.375 -1.283 -2.147
O 1.249 1.014 -4.120
O -2.842 -2.726 2.709
C -2.673 -1.607 3.124
O -3.300 -1.139 4.226
H -1.219 -1.863 1.013
C 1.599 1.641 -0.708

Structure: O=C(O)/C=C/c1cccc(CC(=O)O)c1

11
C5H2N4
C 2.745 -0.156 -0.121
N -0.091 3.003 0.059
C -1.837 -1.165 0.058
N -1.995 0.140 0.089
N -0.703 0.575 0.041
N -0.548 -1.608 -0.006
H -2.683 -1.829 0.081
C -0.391 1.886 0.052
H 3.796 -0.005 -0.163
C 1.556 -0.342 -0.074
C 0.151 -0.499 -0.016

Structure: C#Cc1ncnn1C#N

19
C4H12ClPSi
H 0.733 2.864 -0.713
C -1.317 -1.529 -0.285
H -0.245 0.481 2.267
C 0.206 1.306 1.717
H 0.005 -3.003 -1.162
H -2.173 -1.796 -0.907
Cl -1.171 -4.149 0.505
H 2.329 2.786 0.053
H -1.710 -1.287 0.705
H 0.042 -0.302 -2.351
H 2.075 2.024 -1.515
P 1.203 0.649 0.303
H 0.873 1.833 2.398
H 0.480 -2.489 0.460
H -1.502 1.083 -1.127
C 1.610 2.237 -0.553
H -0.579 1.991 1.395
C -0.367 -2.702 -0.187
Si -0.493 0.003 -1.004

Structure: CP(C)[SiH2]CCCl

20
C9H9ClO
H -0.950 -2.515 -1.998
H -0.040 2.835 -1.452
C -0.669 -1.694 -0.036
C -0.040 0.625 0.051
H -0.859 -1.450 2.633
C -0.336 -0.565 0.708
H 0.194 1.507 0.635
C -0.688 -1.637 -1.425
C 0.870 -0.140 2.940
Cl 2.038 2.142 -2.284
O -0.358 0.587 2.905
H -0.400 -0.399 -3.156
H 1.684 0.312 2.386
H 1.118 -0.575 3.899
C -0.061 0.690 -1.339
C 0.265 1.971 -2.034
H -0.184 2.018 -3.021
H -0.917 -2.618 0.471
C -0.383 -0.448 -2.075
C -0.284 -0.646 2.189

Structure: ClCc1cccc([C@H]2CO2)c1

16
C3H8N2O2S
S 0.058 3.187 -0.862
H -1.737 -2.781 0.411
N 0.336 1.045 0.855
N -0.814 -0.954 0.616
H -0.773 -1.039 1.618
H -0.377 1.297 1.519
H 1.892 1.744 -0.296
H 0.734 -2.455 -0.840
C 0.041 -0.035 0.055
O 0.506 -0.172 -1.066
H -0.047 2.256 -1.818
H 1.408 2.802 1.038
C 1.047 2.143 0.254
C -1.012 -2.178 -0.126
O 0.150 -2.953 -0.259
H -1.412 -1.907 -1.101

Structure: O=C(NCO)NCS

21
C4H13ClOSi2
H 0.146 1.764 -0.662
Si -2.545 2.114 0.547
C 1.629 -0.244 1.428
H -1.010 0.681 -1.434
H -3.263 2.016 1.819
C -0.437 0.850 -0.514
C 1.844 -0.850 -1.576
Si 0.683 -0.622 -0.132
H -3.408 1.897 -0.624
H 2.529 -1.678 -1.388
H -0.975 -2.340 -0.795
O -1.340 1.033 0.596
H -1.086 -1.975 0.928
Cl -1.807 4.016 0.359
H 2.445 0.043 -1.750
H 0.942 -0.047 2.252
H 2.263 0.634 1.303
C -0.391 -2.127 0.102
H 0.211 -3.009 0.324
H 1.301 -1.074 -2.496
H 2.269 -1.081 1.713

Structure: C[Si](C)(C)CO[SiH2]Cl